Bonds broken and formed (calculated, gas phase, 298.15 K, bond dissociation enthalpies in kcal/mol, from a machine-learned potential, ±0.5 kcal/mol):

CC(C)(C#N)C[N+](=O)[O-] + CCl → CC + CC(Cl)(C#N)C[N+](=O)[O-]; broken C-C in CC(C)(C#N)C[N+](=O)[O-] 81.1, C-Cl in CCl 83.6; formed C-C in CC 90.0, C-Cl in CC(Cl)(C#N)C[N+](=O)[O-] 68.8; ΔH 164.7 - 158.8 = 5.9 kcal/mol